Computed acidities of CS(=O)(=O)C1CCCC1P(=O)(O)O (gas phase, 298.15 K, machine-learned potential, ±2 kJ/mol):

| ion formed | atom | deprotonation enthalpy (kJ/mol) |
| --- | --- | --- |
| CS(=O)(=O)C1CCCC1P(=O)([O-])O | O | 1348 |
| [CH2-]S(=O)(=O)C1CCCC1P(=O)(O)O | C | 1463 |
| CS(=O)(=O)[C-]1CCCC1P(=O)(O)O | C | 1479 |